Geometry and vibrations (calculated, gas phase, Å, at the energy minimum)

**O=C(OCCCO)OCc1ccc(Cl)cc1, C11H13ClO4**

Harmonic vibrations (cm^-1): 14, 24, 42, 67, 105, 122, 146, 187, 204, 225, 258, 294, 326, 361, 395, 409, 416, 438, 487, 546, 559, 600, 642, 669, 698, 742, 790, 810, 822, 843, 858, 865, 916, 956, 972, 986, 1002, 1022, 1037, 1060, 1110, 1119, 1124, 1127, 1152, 1198, 1221, 1243, 1273, 1287, 1316, 1320, 1333, 1347, 1392, 1404, 1414, 1436, 1440, 1442, 1471, 1500, 1511, 1519, 1533, 1623, 1648, 1768, 3010, 3042, 3088, 3096, 3096, 3100, 3152, 3157, 3182, 3200, 3214, 3218, 3766
Zero-point energy: 607 kJ/mol
Entropy at 298.15 K (vibrations below 60 cm^-1 counted as 60): 518.7 J/(mol K)
Rotational constants (GHz): 0.739, 0.269, 0.225

29
O=C(OCCCO)OCc1ccc(Cl)cc1 C11H13ClO4
H -1.549 0.085 0.039
C -1.792 -2.183 -1.670
H 3.189 -1.368 0.440
C 1.568 1.542 0.095
C -2.386 0.085 -0.668
H -3.205 0.622 -0.192
H 2.681 -0.565 -1.065
H -1.175 0.512 -2.102
H -1.480 -1.732 -2.609
C 2.383 -0.835 -0.055
H 2.209 -0.607 2.630
C 1.095 2.550 2.215
C -2.832 -1.340 -0.964
H 0.829 3.551 0.340
C 1.957 0.367 0.733
H 1.587 1.594 -0.984
O 1.316 -1.810 -0.120
O 0.410 -0.631 -1.814
H 1.442 1.344 3.952
H -3.122 -1.829 -0.032
C 1.136 2.640 0.830
O -2.054 0.804 -1.838
C 1.479 1.389 2.874
O -0.632 -2.383 -0.833
Cl 0.556 3.910 3.139
C 0.361 -1.524 -0.999
C 1.910 0.302 2.126
H -3.712 -1.305 -1.609
H -2.167 -3.185 -1.859

**CCc1nc(C#Cc2nc(S)nnc2OCCNC)[nH]c1Br, C13H15BrN6OS**

Harmonic vibrations (cm^-1): 22, 27, 28, 35, 53, 81, 89, 99, 110, 123, 131, 148, 167, 178, 197, 211, 242, 248, 268, 272, 292, 315, 317, 338, 390, 400, 407, 435, 438, 451, 482, 531, 566, 608, 626, 669, 675, 691, 715, 739, 793, 801, 806, 819, 886, 918, 928, 940, 954, 982, 1031, 1038, 1071, 1080, 1091, 1093, 1114, 1116, 1150, 1182, 1206, 1213, 1253, 1267, 1274, 1287, 1302, 1324, 1348, 1360, 1379, 1399, 1411, 1414, 1448, 1465, 1479, 1488, 1489, 1500, 1504, 1511, 1514, 1518, 1525, 1543, 1550, 1587, 1602, 2266, 2718, 2987, 2998, 3041, 3042, 3052, 3071, 3091, 3095, 3107, 3120, 3132, 3136, 3234, 3498
Zero-point energy: 732 kJ/mol
Entropy at 298.15 K (vibrations below 60 cm^-1 counted as 60): 662.8 J/(mol K)
Rotational constants (GHz): 0.384, 0.093, 0.076

37
CCc1nc(C#Cc2nc(S)nnc2OCCNC)[nH]c1Br C13H15BrN6OS
N -1.690 1.858 -1.824
H -1.311 1.579 -5.324
C 0.554 -2.676 1.475
C 0.992 1.889 2.442
C 1.315 0.567 2.873
H -3.295 0.375 -4.389
H -0.453 -3.749 -0.779
H -0.321 -0.838 -0.721
H 3.290 3.231 6.094
H 1.767 -2.009 -0.008
C -0.955 1.202 -0.942
H -0.522 -2.646 1.653
C 0.597 -3.462 -0.806
N 2.477 1.391 4.654
C 2.126 2.599 4.247
C 0.257 1.995 1.235
H -3.804 1.841 -3.565
S 2.649 3.981 5.191
C -2.098 0.926 -2.738
C 1.257 -1.756 2.441
C -2.932 1.288 -3.917
H 2.343 -1.817 2.341
N -0.859 -0.129 -1.238
H 0.840 -3.185 -1.829
H 1.001 -2.001 3.471
N 2.047 0.336 3.929
H -1.775 3.034 -4.441
H 1.199 -4.331 -0.519
H 0.894 -3.697 1.694
C -2.157 2.136 -4.923
C -1.583 -0.299 -2.381
H -2.796 2.432 -5.753
Br -1.766 -1.954 -3.208
N 0.805 -2.317 0.078
N 1.402 2.916 3.151
O 0.834 -0.431 2.126
C -0.327 1.721 0.210

**O=C/C(CCF)=N/O, C4H6FNO2**

Harmonic vibrations (cm^-1): 47, 98, 128, 164, 230, 313, 351, 407, 470, 508, 602, 683, 815, 880, 1009, 1018, 1073, 1079, 1081, 1238, 1288, 1322, 1351, 1372, 1428, 1434, 1486, 1526, 1683, 1754, 2995, 3064, 3084, 3119, 3149, 3829
Zero-point energy: 276 kJ/mol
Entropy at 298.15 K (vibrations below 60 cm^-1 counted as 60): 380.8 J/(mol K)
Rotational constants (GHz): 2.232, 1.599, 0.986

14
O=C/C(CCF)=N/O C4H6FNO2
O -1.033 -0.862 -1.790
C -0.507 -0.138 0.748
H -1.154 -0.955 -2.739
O 0.956 2.372 0.748
H 0.626 -1.896 0.191
C 0.598 1.939 -0.323
H -1.467 -0.624 0.591
F 0.191 -1.907 2.151
H 1.519 -0.736 1.208
H -0.565 0.531 1.604
C 0.549 -1.194 1.020
N -0.373 0.349 -1.682
H 0.802 2.460 -1.270
C -0.142 0.662 -0.458

**CO[C@H]1C[C@H]2NCC[C@H](O)[C@H]2C[C@]1(O)CNc1nsnc1N(C)O, C14H25N5O4S**

Harmonic vibrations (cm^-1): 2, 23, 35, 66, 76, 96, 102, 117, 138, 154, 168, 185, 193, 200, 227, 243, 262, 267, 279, 290, 296, 300, 316, 326, 366, 378, 384, 395, 405, 440, 460, 470, 477, 504, 535, 551, 573, 593, 610, 637, 643, 655, 680, 718, 735, 768, 778, 790, 818, 829, 858, 864, 885, 896, 918, 930, 954, 974, 980, 999, 1009, 1046, 1061, 1089, 1093, 1106, 1116, 1118, 1130, 1141, 1143, 1153, 1159, 1172, 1186, 1188, 1197, 1216, 1224, 1235, 1251, 1267, 1270, 1292, 1303, 1319, 1322, 1336, 1350, 1360, 1368, 1381, 1385, 1390, 1396, 1400, 1402, 1423, 1433, 1441, 1446, 1470, 1475, 1479, 1480, 1488, 1489, 1495, 1497, 1501, 1508, 1509, 1514, 1532, 1558, 1613, 2988, 3002, 3003, 3010, 3024, 3040, 3044, 3051, 3054, 3062, 3063, 3093, 3094, 3098, 3103, 3114, 3130, 3131, 3140, 3166, 3479, 3501, 3642, 3795, 3837
Zero-point energy: 1091 kJ/mol
Entropy at 298.15 K (vibrations below 60 cm^-1 counted as 60): 661.1 J/(mol K)
Rotational constants (GHz): 0.356, 0.128, 0.111

49
CO[C@H]1C[C@H]2NCC[C@H](O)[C@H]2C[C@]1(O)CNc1nsnc1N(C)O C14H25N5O4S
C -0.717 0.712 1.699
H 3.564 1.990 -0.357
H 0.622 2.680 -0.398
H -3.615 -2.516 1.028
H 1.002 3.078 -2.665
H 1.342 -0.887 -1.589
C 3.177 0.186 -1.455
H -0.924 2.085 -2.272
N -2.310 -3.417 2.073
O -0.000 2.455 0.321
N -0.729 -3.558 3.826
H 0.039 0.866 2.466
H 3.145 2.218 -3.364
N -1.188 -0.656 1.764
C -0.758 -1.531 2.713
H -3.591 -5.024 1.856
H -3.304 -4.558 3.554
H -1.001 0.464 -2.939
H -2.984 2.353 -1.641
C 1.242 0.360 0.163
H -2.342 2.673 -0.016
H 1.248 0.764 -3.302
N 1.493 2.442 -2.048
O -2.410 0.661 -0.567
H 1.219 -0.604 0.676
N 0.253 -1.295 3.520
C -1.319 -2.856 2.894
H 1.972 0.979 0.686
H 3.301 -1.224 -2.798
H 3.250 3.554 -2.207
C 2.930 2.520 -2.333
C -0.122 1.039 0.334
C -1.015 0.517 -0.799
H -2.125 -0.815 1.439
H 4.748 1.623 -1.610
H 3.635 -0.406 -0.655
C -0.555 1.066 -2.147
H -3.943 1.919 -0.221
S 0.490 -2.643 4.430
C -2.850 -4.675 2.569
C -2.932 1.982 -0.615
H -1.539 1.403 1.890
O -3.393 -2.474 1.964
H -0.885 -0.567 -0.806
C 0.978 1.084 -2.289
C 3.685 1.617 -1.374
H -2.036 -5.390 2.633
C 1.655 0.124 -1.304
O 3.595 -0.314 -2.723

**CO[C@H]1C[C@H]2NCC[C@@H](O)[C@H]2C[C@@]1(O)CNc1nsnc1N(C)O, C14H25N5O4S**

Harmonic vibrations (cm^-1): 24, 35, 38, 60, 72, 92, 109, 113, 136, 166, 173, 176, 183, 210, 228, 241, 255, 266, 280, 284, 298, 313, 342, 366, 371, 380, 387, 402, 415, 436, 462, 499, 518, 529, 542, 545, 565, 582, 598, 619, 624, 657, 662, 709, 740, 766, 771, 789, 789, 812, 832, 873, 876, 895, 916, 922, 952, 974, 999, 1013, 1025, 1034, 1066, 1081, 1086, 1101, 1110, 1132, 1138, 1146, 1156, 1158, 1160, 1179, 1180, 1184, 1189, 1200, 1227, 1250, 1256, 1260, 1268, 1281, 1298, 1308, 1318, 1322, 1354, 1361, 1365, 1368, 1378, 1390, 1394, 1399, 1402, 1412, 1425, 1443, 1447, 1457, 1467, 1475, 1475, 1481, 1483, 1489, 1494, 1494, 1505, 1510, 1523, 1524, 1555, 1602, 2928, 2985, 3000, 3015, 3034, 3038, 3040, 3044, 3046, 3054, 3074, 3084, 3088, 3091, 3094, 3105, 3110, 3132, 3140, 3168, 3524, 3652, 3704, 3713, 3798
Zero-point energy: 1091 kJ/mol
Entropy at 298.15 K (vibrations below 60 cm^-1 counted as 60): 660.0 J/(mol K)
Rotational constants (GHz): 0.527, 0.108, 0.096

49
CO[C@H]1C[C@H]2NCC[C@@H](O)[C@H]2C[C@@]1(O)CNc1nsnc1N(C)O C14H25N5O4S
H 0.032 -0.851 2.200
H 0.077 0.837 -2.656
C 1.003 2.384 4.460
H 1.496 3.179 3.897
C 0.763 -0.241 1.665
N -0.564 -2.702 -4.470
H -1.595 1.120 -3.192
H 0.399 -2.327 0.272
H 2.014 -0.740 -0.776
H 1.567 1.730 1.772
O 0.707 -0.021 4.488
C -0.872 1.309 -2.403
O -1.245 -1.452 -4.269
H -0.723 3.689 4.326
N 1.874 -2.539 -1.789
C 0.609 -2.698 -3.704
C -0.348 -2.884 -5.898
H -0.359 2.905 1.969
H 1.421 2.385 5.465
H -2.161 2.025 3.461
C 0.831 1.131 2.314
H 0.281 -2.096 -6.315
N -1.188 1.763 3.540
H -2.156 -1.733 -4.136
C 1.300 1.055 3.776
H 0.135 -3.845 -6.046
C -0.222 -1.549 -0.175
N -0.373 -1.865 -1.576
C -0.574 0.980 -0.079
H -1.207 -1.609 0.289
H -0.719 2.386 -2.305
H 2.372 0.857 3.792
H -0.904 2.387 5.503
H -2.228 1.938 0.882
H 0.050 1.862 -0.267
H 1.720 -0.757 1.759
C -1.425 1.251 1.148
C 0.679 -2.327 -2.304
O 1.538 0.088 -0.629
O -1.416 0.775 -1.204
S 2.826 -3.187 -2.965
C 0.397 -0.186 0.175
N 1.733 -3.164 -4.184
H -1.042 -1.317 -2.087
C -0.515 2.630 4.516
H -0.245 0.126 4.404
H -1.319 -2.883 -6.384
H -1.885 0.327 1.509
C -0.539 1.851 2.232